**Computed vibrations (isolated molecules, harmonic)**

**OCC/C=C/n1ncnn1, C5H8N4O**

Harmonic vibrations (cm^-1): 41, 65, 105, 126, 191, 275, 325, 361, 363, 441, 532, 701, 718, 804, 835, 877, 898, 926, 983, 1016, 1024, 1041, 1091, 1121, 1156, 1180, 1217, 1235, 1260, 1312, 1320, 1338, 1378, 1386, 1425, 1428, 1482, 1495, 1519, 1726, 3014, 3042, 3100, 3115, 3178, 3233, 3297, 3821
Zero-point energy: 89.4 kcal/mol
Entropy at 298.15 K (vibrations below 60 cm^-1 counted as 60): 404.5 J/(mol K)
Rotational constants (GHz): 4.059, 0.574, 0.568

**OCCCC[C@@H](O)[C@@](Cl)(/N=C/c1ccccc1)c1nnsn1, C14H17ClN4O2S**

Harmonic vibrations (cm^-1): 18, 20, 24, 35, 40, 60, 63, 94, 97, 117, 135, 164, 198, 207, 212, 248, 261, 272, 281, 299, 323, 334, 385, 402, 411, 450, 495, 508, 541, 551, 564, 567, 625, 634, 649, 702, 708, 744, 763, 768, 799, 836, 860, 864, 881, 885, 898, 940, 962, 993, 996, 1006, 1014, 1015, 1017, 1031, 1046, 1076, 1100, 1103, 1106, 1120, 1126, 1156, 1174, 1176, 1192, 1208, 1243, 1252, 1258, 1295, 1313, 1327, 1333, 1340, 1351, 1352, 1370, 1398, 1400, 1407, 1452, 1457, 1473, 1480, 1486, 1487, 1506, 1532, 1534, 1630, 1652, 1713, 3002, 3008, 3032, 3041, 3046, 3053, 3085, 3085, 3095, 3114, 3175, 3186, 3196, 3206, 3211, 3764, 3860
Zero-point energy: 191.2 kcal/mol
Entropy at 298.15 K (vibrations below 60 cm^-1 counted as 60): 648.5 J/(mol K)
Rotational constants (GHz): 0.229, 0.185, 0.119

**OCCCC[C@@H]1CC[C@H](O)N1, C8H17NO2**

Harmonic vibrations (cm^-1): 42, 49, 94, 112, 146, 193, 245, 277, 310, 359, 405, 428, 465, 511, 538, 584, 618, 750, 788, 811, 819, 836, 905, 916, 943, 981, 1012, 1023, 1032, 1052, 1065, 1097, 1125, 1135, 1144, 1160, 1185, 1227, 1243, 1255, 1276, 1288, 1308, 1316, 1318, 1339, 1359, 1386, 1397, 1400, 1414, 1418, 1445, 1455, 1478, 1487, 1495, 1498, 1505, 1516, 1526, 3007, 3009, 3017, 3020, 3040, 3047, 3051, 3064, 3068, 3074, 3084, 3086, 3104, 3129, 3443, 3557, 3829
Zero-point energy: 160.3 kcal/mol
Entropy at 298.15 K (vibrations below 60 cm^-1 counted as 60): 441.5 J/(mol K)
Rotational constants (GHz): 1.663, 0.718, 0.571

**OCCCCOc1[nH]ccc1[C@@H](CB(O)O)c1ccccc1, C16H22BNO4**

Harmonic vibrations (cm^-1): 10, 20, 29, 38, 50, 57, 65, 71, 86, 102, 122, 139, 147, 186, 205, 233, 246, 266, 270, 309, 328, 357, 386, 410, 444, 452, 469, 475, 510, 512, 537, 571, 581, 626, 639, 644, 668, 702, 710, 725, 752, 771, 786, 794, 839, 851, 857, 869, 904, 918, 921, 932, 968, 986, 1004, 1015, 1018, 1024, 1034, 1039, 1051, 1084, 1095, 1097, 1100, 1107, 1109, 1130, 1144, 1172, 1195, 1196, 1199, 1209, 1232, 1258, 1262, 1283, 1292, 1317, 1325, 1331, 1338, 1344, 1369, 1380, 1384, 1406, 1419, 1432, 1434, 1439, 1469, 1482, 1486, 1503, 1509, 1518, 1523, 1525, 1530, 1628, 1632, 1651, 2963, 3002, 3008, 3011, 3022, 3029, 3074, 3081, 3088, 3090, 3108, 3160, 3174, 3183, 3193, 3204, 3252, 3279, 3686, 3846, 3847, 3889
Zero-point energy: 230.8 kcal/mol
Entropy at 298.15 K (vibrations below 60 cm^-1 counted as 60): 661.3 J/(mol K)
Rotational constants (GHz): 0.375, 0.183, 0.141

**OCCCCOc1cnsn1, C6H10N2O2S**

Harmonic vibrations (cm^-1): 52, 68, 81, 124, 208, 233, 269, 288, 341, 372, 504, 520, 564, 583, 618, 706, 731, 746, 804, 843, 871, 877, 888, 973, 1000, 1032, 1065, 1109, 1121, 1134, 1220, 1231, 1249, 1305, 1339, 1353, 1387, 1397, 1409, 1416, 1442, 1452, 1487, 1505, 1515, 1524, 1567, 3010, 3030, 3062, 3075, 3086, 3100, 3106, 3137, 3236, 3733
Zero-point energy: 105.9 kcal/mol
Entropy at 298.15 K (vibrations below 60 cm^-1 counted as 60): 427.9 J/(mol K)
Rotational constants (GHz): 1.759, 0.616, 0.480

**OCCCCc1nncs1, C6H10N2OS**

Harmonic vibrations (cm^-1): 28, 66, 124, 172, 233, 247, 271, 324, 425, 509, 522, 570, 598, 628, 698, 771, 806, 817, 830, 911, 916, 938, 1019, 1048, 1076, 1107, 1125, 1152, 1205, 1216, 1258, 1279, 1319, 1380, 1393, 1402, 1416, 1447, 1459, 1473, 1482, 1497, 1514, 1518, 3000, 3020, 3035, 3055, 3074, 3078, 3089, 3105, 3247, 3710
Zero-point energy: 102.4 kcal/mol
Entropy at 298.15 K (vibrations below 60 cm^-1 counted as 60): 408.4 J/(mol K)
Rotational constants (GHz): 2.014, 0.804, 0.656